## Electron affinities of radicals (calculated, isolated molecules, 298.15 K, ±2 kJ/mol)

radical,anion,electron affinity (kJ/mol)
C[C](CCC=O)C(N)=O,C[C-](CCC=O)C(N)=O,145.9
CC(C[CH]C=O)C(N)=O,CC(C[CH-]C=O)C(N)=O,238.3
CC(CCC=O)C([NH])=O,CC(CCC=O)C([NH-])=O,305.4
C=CC1[CH]C(=O)N(Cl)C1,C=CC1[CH-]C(=O)N(Cl)C1,209.2
[CH2]C(=O)OC(CO)C[N+](=O)[O-],[CH2-]C(=O)OC(CO)C[N+](=O)[O-],248.8
CC(=O)OC(C[O])C[N+](=O)[O-],CC(=O)OC(C[O-])C[N+](=O)[O-],265.9
N#C[CH]C(O)C(O)C(=O)O,N#C[CH-]C(O)C(O)C(=O)O,229.3
N#CCC(O)[C](O)C(=O)O,N#CCC(O)[C-](O)C(=O)O,205.0
N#CCC(O)C(O)C([O])=O,N#CCC(O)C(O)C(=O)[O-],459.1
[O]C(=O)CCC(C(=O)O)c1ccc([N+](=O)[O-])cc1,O=C([O-])CCC(C(=O)O)c1ccc([N+](=O)[O-])cc1,382.8
O=C(O)[CH]CC(C(=O)O)c1ccc([N+](=O)[O-])cc1,O=C(O)[CH-]CC(C(=O)O)c1ccc([N+](=O)[O-])cc1,234.4
O=C(O)CC[C](C(=O)O)c1ccc([N+](=O)[O-])cc1,O=C(O)CC[C-](C(=O)O)c1ccc([N+](=O)[O-])cc1,281.7
[O]C(=O)C(CCC(=O)O)c1ccc([N+](=O)[O-])cc1,O=C(O)CCC(C(=O)[O-])c1ccc([N+](=O)[O-])cc1,447.1
CC(C)(C)C[N]C(=O)NCBr,CC(C)(C)C[N-]C(=O)NCBr,299.8
C[C](C=O)CC=O,C[C-](C=O)CC=O,198.4
CC([CH]C=O)C=O,CC(C=O)[CH-]C=O,219.9
[CH2]C(=O)Nc1cncc(OC(C)=O)c1,[CH2-]C(=O)Nc1cncc(OC(C)=O)c1,214.4
CC(=O)[N]c1cncc(OC(C)=O)c1,CC(=O)[N-]c1cncc(OC(C)=O)c1,296.6
[CH2]C(=O)Oc1cncc(NC(C)=O)c1,[CH2-]C(=O)Oc1cncc(NC(C)=O)c1,242.5